# Bond dissociation enthalpy by substituent, computed (isolated molecules, 298.15 K, from a machine-learned potential, ±2 kJ/mol)

substituent: molecule; product; bond dissociation enthalpy (kJ/mol)
- vinyl: C=CCOC(=O)C(N)Cl; C=C[CH]OC(=O)C(N)Cl + [H]; 352
- phenyl: NC(Cl)C(=O)OCc1ccccc1; NC(Cl)C(=O)O[CH]c1ccccc1 + [H]; 364
- ethynyl: C#CCOC(=O)C(N)Cl; C#C[CH]OC(=O)C(N)Cl + [H]; 369
- formyl: NC(Cl)C(=O)OCC=O; NC(Cl)C(=O)O[CH]C=O + [H]; 374
- cyano: N#CCOC(=O)C(N)Cl; N#C[CH]OC(=O)C(N)Cl + [H]; 382
- carboxy: NC(Cl)C(=O)OCC(=O)O; NC(Cl)C(=O)O[CH]C(=O)O + [H]; 394
- methoxycarbonyl: COC(=O)COC(=O)C(N)Cl; COC(=O)[CH]OC(=O)C(N)Cl + [H]; 394
- methylthio: CSCOC(=O)C(N)Cl; CS[CH]OC(=O)C(N)Cl + [H]; 397
- carbamoyl: NC(=O)COC(=O)C(N)Cl; NC(=O)[CH]OC(=O)C(N)Cl + [H]; 398
- methoxy: COCOC(=O)C(N)Cl; CO[CH]OC(=O)C(N)Cl + [H]; 411
- methyl: CCOC(=O)C(N)Cl; C[CH]OC(=O)C(N)Cl + [H]; 412
- aminomethyl: NCCOC(=O)C(N)Cl; NC[CH]OC(=O)C(N)Cl + [H]; 413
- hydroxy: NC(Cl)C(=O)OCO; NC(Cl)C(=O)O[CH]O + [H]; 417
- tert-butyl: CC(C)(C)COC(=O)C(N)Cl; CC(C)(C)[CH]OC(=O)C(N)Cl + [H]; 417
- hydroxymethyl: NC(Cl)C(=O)OCCO; NC(Cl)C(=O)O[CH]CO + [H]; 417
- bromo: NC(Cl)C(=O)OCBr; NC(Cl)C(=O)O[CH]Br + [H]; 418
- acetamido: CC(=O)NCOC(=O)C(N)Cl; CC(=O)N[CH]OC(=O)C(N)Cl + [H]; 418
- H: COC(=O)C(N)Cl; [CH2]OC(=O)C(N)Cl + [H]; 419
- methylsulfonyl: CS(=O)(=O)COC(=O)C(N)Cl; CS(=O)(=O)[CH]OC(=O)C(N)Cl + [H]; 421
- fluoro: NC(Cl)C(=O)OCF; NC(Cl)C(=O)O[CH]F + [H]; 427